**Isomers (calculated, isolated molecules, 298.15 K)**

**C17H12N4O (±0.3 kcal/mol)**

| isomer | ΔH relative to the lowest isomer listed (kcal/mol) |
| --- | --- |
| Oc1cccc(/C=C/c2ncnc3c2ccc2[nH]ncc23)c1 | 0.0 |
| Oc1cccc(/C=C\c2ncnc3c2ccc2[nH]ncc23)c1 | 2.7 |

**C10H9N3 (±0.2 kcal/mol)**

| isomer | ΔH relative to the lowest isomer listed (kcal/mol) |
| --- | --- |
| C(=C\c1c[nH]nn1)/c1ccccc1 | 0.0 |
| C(=C/c1c[nH]nn1)/c1ccccc1 | 2.4 |

**C11H16N4O5S (±0.3 kcal/mol)**

| isomer | ΔH relative to the lowest isomer listed (kcal/mol) |
| --- | --- |
| CC(=O)c1nccnc1[C@](CO)(CS(N)(=O)=O)/C(C)=N/O | 0.0 |
| CC(=O)c1nccnc1[C@](CO)(CS(N)(=O)=O)/C(C)=N\O | 2.9 |

**C9H15O2P (±0.2 kcal/mol)**

| isomer | ΔH relative to the lowest isomer listed (kcal/mol) |
| --- | --- |
| C=C(CO/C=C/C(C)=O)P(C)C | 0.0 |
| C=C(CO/C=C\C(C)=O)P(C)C | 2.4 |

**C11H17N3O4S (±0.3 kcal/mol)**

| isomer | ΔH relative to the lowest isomer listed (kcal/mol) |
| --- | --- |
| CC(=O)N[C@H]1NC[C@]2(C(=O)OC/C=N/O)C[C@]2(C)S1 | 0.0 |
| CC(=O)N[C@H]1NC[C@]2(C(=O)OC/C=N\O)C[C@]2(C)S1 | 0.3 |

**C12H13NO2 (±0.7 kcal/mol)**

| isomer | ΔH relative to the lowest isomer listed (kcal/mol) |
| --- | --- |
| CC(C)(C)c1cc(C#N)cc(C(=O)O)c1 | 0.0 |
| NCOc1cc(CO)c2ccccc2c1 | 20.0 |
| COc1ccc2c(N)ccc(OC)c2c1 | 27.8 |
| C#Cc1cc(C(=O)O)cc(C(C)(C)C)n1 | 37.6 |
| CN(C)c1cc(O)oc1-c1ccccc1 | 40.8 |
| CCc1cc(-c2ccc(OC)cc2)no1 | 52.3 |
| CCOc1cccc2cccc(NO)c12 | 54.4 |
| COCc1cc(-c2ccc(C)cc2)on1 | 56.1 |
| CCOc1conc1Cc1ccccc1 | 60.7 |
| COCc1cc(Cc2ccccc2)no1 | 61.3 |
| C#Cc1cccc(OC(C)=O)c1N(C)C | 61.9 |
| C#Cc1nccc(C(=O)CO)c1C(C)C | 65.3 |

**C14H20BN3O2 (±0.9 kcal/mol)**

| isomer | ΔH relative to the lowest isomer listed (kcal/mol) |
| --- | --- |
| OB(O/C=N/[C@H]1CC[C@H]2NCCC[C@H]21)c1ccccn1 | 0.0 |
| C=COB(O)c1ccc2c(c1)[C@H](N(C)[C@H]1CCN1)CN2 | 33.4 |

**C13H16O2 (±0.7 kcal/mol)**

| isomer | ΔH relative to the lowest isomer listed (kcal/mol) |
| --- | --- |
| COc1ccc2cc(C(C)(C)C)oc2c1 | 0.0 |
| CC(=O)Oc1cccc(CC2CCC2)c1 | 2.1 |